Bond strengths (calculated, isolated molecules, 298.15 K, ±2 kJ/mol):

Clc1ccc(CC#CC2CCC2)cc1:

bond: radicals formed | bond dissociation enthalpy (kJ/mol)
C-Cl: chlorine atom, [Cl] + C(#CC1CCC1)Cc1cc[c]cc1 | 406.9
C-C: Clc1cc[c]cc1 + [CH2]C#CC1CCC1 | 382.3
C-C: [CH2]c1ccc(Cl)cc1 + [C]#CC1CCC1 | 465.8
C-C: [C]#CCc1ccc(Cl)cc1 + [CH]1CCC1 | 528.1
C-H: Clc1[c]cc(CC#CC2CCC2)cc1 + hydrogen atom, [H] | 478.2
C-H: Clc1c[c]c(CC#CC2CCC2)cc1 + hydrogen atom, [H] | 471.1
C-H: Clc1ccc([CH]C#CC2CCC2)cc1 + hydrogen atom, [H] | 328.1
C-H: Clc1ccc(CC#C[C]2CCC2)cc1 + hydrogen atom, [H] | 369.5
C-H: Clc1ccc(CC#CC2[CH]CC2)cc1 + hydrogen atom, [H] | 424.4
C-H: Clc1ccc(CC#CC2C[CH]C2)cc1 + hydrogen atom, [H] | 420.1

FC#CCc1ccc(C(F)(F)F)cc1:

C-F: fluorine atom, [F] + [C]#CCc1ccc(C(F)(F)F)cc1 | 536.6
C-C: [C]#CF + [CH2]c1ccc(C(F)(F)F)cc1 | 460.6
C-C: [CH2]C#CF + FC(F)(F)c1cc[c]cc1 | 385.0
C-C: FC#CCc1cc[c]cc1 + F[C](F)F | 463.5
C-F: FC#CCc1ccc([C](F)F)cc1 + fluorine atom, [F] | 499.3
C-H: FC#C[CH]c1ccc(C(F)(F)F)cc1 + hydrogen atom, [H] | 333.7
C-H: FC#CCc1[c]cc(C(F)(F)F)cc1 + hydrogen atom, [H] | 474.9
C-H: FC#CCc1c[c]c(C(F)(F)F)cc1 + hydrogen atom, [H] | 477.7

FC(F)(F)CC#CCc1ccccc1:

C-F: fluorine atom, [F] + F[C](F)CC#CCc1ccccc1 | 534.7
C-C: F[C](F)F + [CH2]C#CCc1ccccc1 | 365.7
C-C: [CH2]C(F)(F)F + [C]#CCc1ccccc1 | 524.5
C-C: [C]#CCC(F)(F)F + benzyl radical, [CH2]c1ccccc1 | 471.3
C-C: [CH2]C#CCC(F)(F)F + phenyl radical, [c]1ccccc1 | 380.0
C-H: FC(F)(F)[CH]C#CCc1ccccc1 + hydrogen atom, [H] | 382.0
C-H: FC(F)(F)CC#C[CH]c1ccccc1 + hydrogen atom, [H] | 329.5
C-H: FC(F)(F)CC#CCc1[c]cccc1 + hydrogen atom, [H] | 468.3
C-H: FC(F)(F)CC#CCc1c[c]ccc1 + hydrogen atom, [H] | 471.4
C-H: FC(F)(F)CC#CCc1cc[c]cc1 + hydrogen atom, [H] | 472.7